Calculated conformers (isolated molecules, atoms numbered as in the SMILES, hydrogens last, machine-learned potential, ±0.1 kcal/mol)

O=C(O)/C(Cc1cccs1)=N\O

conformer: shape, ΔE (kcal/mol)
1: O1-C2-O3-H13 -174°; O1-C2-C4-C5 -16°; C2-C4-C5-C6 -73°; C4-C5-C6-C7 92°; C4-N11-O12-H19 176°; hydrogen bond O3-H···O12 1.75 Å, 0.00
2: O1-C2-O3-H13 175°; O1-C2-C4-C5 14°; C2-C4-C5-C6 76°; C4-C5-C6-C7 88°; C4-N11-O12-H19 -177°; hydrogen bond O3-H···O12 1.75 Å, 0.68
3: O1-C2-O3-H13 1°; O1-C2-C4-C5 55°; C2-C4-C5-C6 60°; C4-C5-C6-C7 -101°; C4-N11-O12-H19 179°, 1.52

O=C(O)C/C(=N\O)B(O)O

1: O1-C2-O3-H11 0°; O1-C2-C4-C5 18°; C2-C4-C5-N6 73°; C5-N6-O7-H14 -179°; C4-C5-B8-O9 178°, 0.00
2: O1-C2-O3-H11 0°; O1-C2-C4-C5 0°; C2-C4-C5-N6 97°; C5-N6-O7-H14 180°; C4-C5-B8-O9 174°, 0.13
3: O1-C2-O3-H11 -1°; O1-C2-C4-C5 66°; C2-C4-C5-N6 116°; C5-N6-O7-H14 180°; C4-C5-B8-O9 16°; hydrogen bond O9-H···O1 1.89 Å; hydrogen bond O10-H···N6 2.30 Å, 0.84
4: O1-C2-O3-H11 2°; O1-C2-C4-C5 -111°; C2-C4-C5-N6 100°; C5-N6-O7-H14 180°; C4-C5-B8-O9 17°, 2.98
5: O1-C2-O3-H11 -1°; O1-C2-C4-C5 148°; C2-C4-C5-N6 -67°; C5-N6-O7-H14 179°; C4-C5-B8-O9 2°, 7.15

O=C(O)C/C(=N/O)OC(F)(F)F

1: O1-C2-O3-H13 1°; O1-C2-C4-C5 12°; C2-C4-C5-N6 -110°; C5-N6-O7-H16 -180°; C4-C5-O8-C9 37°, 0.00
2: O1-C2-O3-H13 0°; O1-C2-C4-C5 -7°; C2-C4-C5-N6 119°; C5-N6-O7-H16 178°; C4-C5-O8-C9 129°, 0.77
3: O1-C2-O3-H13 -1°; O1-C2-C4-C5 -17°; C2-C4-C5-N6 97°; C5-N6-O7-H16 179°; C4-C5-O8-C9 69°, 1.25
4: O1-C2-O3-H13 -1°; O1-C2-C4-C5 158°; C2-C4-C5-N6 124°; C5-N6-O7-H16 178°; C4-C5-O8-C9 130°, 1.44
5: O1-C2-O3-H13 0°; O1-C2-C4-C5 15°; C2-C4-C5-N6 -113°; C5-N6-O7-H16 180°; C4-C5-O8-C9 121°, 1.59